## Geometry and vibrations of N[C@@H]1CC[C@H](C(F)F)C1, C6H11F2N, calculated (isolated molecules, Å, at the energy minimum)

Vibrational wavenumbers, cm⁻¹: 65, 92, 164, 213, 298, 323, 366, 390, 404, 469, 568, 658, 752, 832, 842, 879, 902, 932, 971, 1012, 1034, 1047, 1065, 1094, 1128, 1137, 1179, 1223, 1232, 1257, 1286, 1312, 1333, 1352, 1363, 1391, 1398, 1404, 1444, 1488, 1496, 1510, 1657, 3009, 3049, 3060, 3072, 3078, 3098, 3107, 3120, 3126, 3496, 3581
Zero-point energy: 453 kJ/mol
Entropy at 298.15 K (vibrations below 60 cm^-1 counted as 60): 382.8 J/(mol K)
Rotational constants (GHz): 2.684, 1.148, 1.010

20
N[C@@H]1CC[C@H](C(F)F)C1 C6H11F2N
N -0.018 -0.081 -1.910
C 1.028 0.231 -0.933
C 1.326 -1.015 -0.107
C 0.115 -1.147 0.824
C -0.385 0.299 1.053
C -1.858 0.403 0.760
F -2.558 -0.378 1.632
F -2.295 1.681 0.953
C 0.457 1.185 0.112
H 0.310 -0.780 -2.565
H -0.247 0.742 -2.452
H 1.934 0.638 -1.392
H 2.236 -0.845 0.470
H 1.485 -1.900 -0.723
H 0.361 -1.644 1.759
H -0.665 -1.735 0.342
H -0.260 0.609 2.090
H -2.117 0.102 -0.253
H -0.123 1.996 -0.330
H 1.275 1.639 0.670